Tautomers, calculated (isolated molecules, 298.15 K, machine-learned potential, ±2 kJ/mol):

tautomer A: tautomer B, ΔH (A to B) (kJ/mol), ΔG (A to B) (kJ/mol)
N#CCOC(=O)C(O)Cl: N#CCOC(O)=C(O)Cl, 115, 114
N#CCOC(=O)C(O)Cl: N#CCOC(O)C(=O)Cl, 35, 34
N#CCOC(=O)C(O)F: N#CCOC(O)C(=O)F, 20, 20
N#CCOC(=O)C(O)F: N#CCOC(O)=C(O)F, 132, 129
N#CCOC(=O)C(O)O: N#CCOC(O)=C(O)O, 114, 115
N#CCOC(=O)C(O)O: N#CCOC(O)C(=O)O, -11, -9
N#CCOC(=O)C(O)[N+](=O)[O-]: N#CCOC(O)C(=O)[N+](=O)[O-], 69, 70
N#CCOC(=O)C(O)[N+](=O)[O-]: N#CCOC(O)=C(O)[N+](=O)[O-], 65, 69
N#CCOC(=O)C(O)[N+](=O)[O-]: N#CCOC(=O)C(O)=[N+]([O-])O, 27, 31
NC(=O)C(O)C(=O)OCBr: N=C(O)C(O)=C(O)OCBr, 119, 121
NC(=O)C(O)C(=O)OCBr: N=C(O)C(O)C(=O)OCBr, 58, 58
NC(=O)C(O)C(=O)OCBr: N=C(O)C(=O)C(O)OCBr, 114, 112
NC(=O)C(O)C(=O)OCBr: NC(O)C(=O)C(=O)OCBr, 92, 88
NC(=O)C(O)C(=O)OCC(=O)O: NC(=O)C(O)=C(O)OC=C(O)O, 165, 164
NC(=O)C(O)C(=O)OCC(=O)O: N=C(O)C(O)=C(O)OCC(=O)O, 107, 110
NC(=O)C(O)C(=O)OCC(=O)O: NC(=O)C(O)C(=O)OC=C(O)O, 93, 92
NC(=O)C(O)C(=O)OCC(=O)O: NC(=O)C(=O)C(O)OC=C(O)O, 163, 160
NC(=O)C(O)C(=O)OCC(F)(F)F: N=C(O)C(O)C(=O)OCC(F)(F)F, 56, 59
NC(=O)C(O)C(=O)OCC(F)(F)F: NC(O)C(=O)C(=O)OCC(F)(F)F, 90, 88
NC(=O)C(O)C(=O)OCC(F)(F)F: N=C(O)C(O)=C(O)OCC(F)(F)F, 106, 108
NC(=O)C(O)C(=O)OCC(F)(F)F: N=C(O)C(=O)C(O)OCC(F)(F)F, 117, 117
NC(=O)C(O)C(=O)OCC=O: N=C(O)C(O)=C(O)OCC=O, 129, 131
NC(=O)C(O)C(=O)OCC=O: NC(O)=C(O)C(=O)OC=CO, 90, 82
NC(=O)C(O)C(=O)OCC=O: N=C(O)C(O)=C(O)OC=CO, 155, 150
NC(=O)C(O)C(=O)OCC=O: N=C(O)C(=O)C(O)OC=CO, 146, 146